**Enthalpies of isomers of C8H16N2, computed (gas phase, 298.15 K, ±0.2 kcal/mol)**

| isomer | ΔH relative to the lowest isomer listed (kcal/mol) |
| --- | --- |
| C=CCC/C(=N/C)N(C)C | 4.2 |
| C=CCC/C(=N\C)N(C)C | 0.0 |